# Vibrations, calculated (gas phase, harmonic)

## CC(=O)Nc1cccc(/C=C/CC(C)C)c1, C14H19NO

Vibrational wavenumbers, cm⁻¹: 9, 37, 45, 48, 51, 71, 85, 105, 184, 221, 230, 256, 259, 270, 300, 326, 343, 385, 411, 430, 452, 506, 522, 540, 593, 623, 636, 679, 698, 779, 785, 814, 862, 896, 906, 921, 933, 962, 968, 978, 981, 986, 993, 1014, 1034, 1057, 1064, 1118, 1143, 1160, 1184, 1192, 1202, 1246, 1266, 1279, 1299, 1308, 1336, 1351, 1365, 1372, 1388, 1405, 1406, 1421, 1472, 1480, 1483, 1494, 1500, 1500, 1510, 1511, 1516, 1574, 1639, 1656, 1706, 1758, 3010, 3015, 3025, 3028, 3055, 3058, 3096, 3101, 3110, 3118, 3132, 3134, 3144, 3162, 3168, 3180, 3202, 3261, 3644
Zero-point energy: 790 kJ/mol
Entropy at 298.15 K (vibrations below 60 cm^-1 counted as 60): 562.3 J/(mol K)
Rotational constants (GHz): 0.762, 0.233, 0.188

## CN(C)c1cc(Cc2ccccc2)on1, C12H14N2O

Vibrational wavenumbers, cm⁻¹: 20, 27, 49, 72, 123, 160, 193, 207, 242, 248, 326, 331, 375, 396, 410, 470, 517, 580, 612, 624, 629, 709, 715, 724, 782, 792, 836, 859, 930, 941, 943, 949, 988, 1006, 1019, 1020, 1039, 1050, 1085, 1101, 1129, 1151, 1172, 1180, 1199, 1200, 1226, 1244, 1278, 1305, 1333, 1363, 1381, 1450, 1465, 1482, 1489, 1489, 1494, 1500, 1511, 1514, 1535, 1575, 1634, 1655, 1661, 2986, 2999, 3046, 3088, 3097, 3100, 3144, 3154, 3173, 3174, 3188, 3197, 3208, 3285
Zero-point energy: 631 kJ/mol
Entropy at 298.15 K (vibrations below 60 cm^-1 counted as 60): 489.8 J/(mol K)
Rotational constants (GHz): 1.254, 0.307, 0.272

## CN(CC(F)(F)F)C(=O)CCC(=O)O, C7H10F3NO3

Vibrational wavenumbers, cm⁻¹: 24, 39, 46, 58, 63, 88, 122, 161, 224, 257, 269, 288, 321, 329, 432, 469, 513, 533, 536, 560, 584, 609, 640, 666, 689, 789, 834, 849, 936, 967, 999, 1032, 1081, 1124, 1151, 1166, 1181, 1202, 1226, 1265, 1289, 1312, 1326, 1345, 1383, 1429, 1435, 1453, 1458, 1463, 1468, 1492, 1515, 1533, 1738, 1814, 3035, 3057, 3070, 3076, 3112, 3126, 3140, 3150, 3164, 3775
Zero-point energy: 475 kJ/mol
Entropy at 298.15 K (vibrations below 60 cm^-1 counted as 60): 511.8 J/(mol K)
Rotational constants (GHz): 1.582, 0.306, 0.289